Bond strengths of ClCC#CCC1CC1, computed (isolated molecules, 298.15 K, machine-learned potential, ±1.9 kJ/mol)

| bond | radicals formed | bond dissociation enthalpy (kJ/mol) |
| --- | --- | --- |
| C-Cl | chlorine atom ([Cl]) + [CH2]C#CCC1CC1 | 293.3 |
| C-C | [CH2]Cl + [C]#CCC1CC1 | 502.6 |
| C-C | [C]#CCCl + [CH2]C1CC1 | 515.0 |
| C-C | [CH2]C#CCCl + [CH]1CC1 | 366.0 |
| C-H | Cl[CH]C#CCC1CC1 + hydrogen atom ([H]) | 363.5 |
| C-H | ClCC#C[CH]C1CC1 + hydrogen atom ([H]) | 361.0 |
| C-H | ClCC#CC[C]1CC1 + hydrogen atom ([H]) | 447.4 |
| C-H | ClCC#CCC1[CH]C1 + hydrogen atom ([H]) | 455.6 |